Computed conformers (gas phase, atoms numbered as in the SMILES, hydrogens last, from a machine-learned potential, ±0.1 kcal/mol)

O=C(Cc1ccco1)C[C@H](O)c1ccc(Cl)cc1:

conformer,shape,ΔE (kcal/mol)
1,O1-C2-C3-C4 112°; C2-C3-C4-C5 -88°; O1-C2-C9-C10 -32°; C2-C9-C10-O11 65°; C9-C10-O11-H27 -53°; hydrogen bond O11-H···O1 2.00 Å,0.00
2,O1-C2-C3-C4 -140°; C2-C3-C4-C5 -115°; O1-C2-C9-C10 3°; C2-C9-C10-O11 -60°; C9-C10-O11-H27 64°; hydrogen bond O11-H···O1 2.08 Å,0.18
3,O1-C2-C3-C4 -151°; C2-C3-C4-C5 -113°; O1-C2-C9-C10 1°; C2-C9-C10-O11 -60°; C9-C10-O11-H27 65°; hydrogen bond O11-H···O1 2.10 Å,0.20
4,O1-C2-C3-C4 -115°; C2-C3-C4-C5 -118°; O1-C2-C9-C10 38°; C2-C9-C10-O11 -172°; C9-C10-O11-H27 -178°,0.43
5,O1-C2-C3-C4 -128°; C2-C3-C4-C5 -120°; O1-C2-C9-C10 52°; C2-C9-C10-O11 -69°; C9-C10-O11-H27 47°; hydrogen bond O11-H···O1 2.03 Å,0.53

COC(=O)c1cc(C#N)c(OC(F)(F)F)c(C(C)=O)c1C(=O)O:

conformer,shape,ΔE (kcal/mol)
1,C1-O2-C3-O4 0°; O2-C3-C5-C6 -23°; C7-C10-O11-C12 93°; C10-O11-C12-F13 63°; C10-C16-C17-C18 -50°,0.00
2,C1-O2-C3-O4 -1°; O2-C3-C5-C6 30°; C7-C10-O11-C12 -93°; C10-O11-C12-F13 180°; C10-C16-C17-C18 45°,0.49
3,C1-O2-C3-O4 6°; O2-C3-C5-C6 -145°; C7-C10-O11-C12 -92°; C10-O11-C12-F13 179°; C10-C16-C17-C18 46°,0.58
4,C1-O2-C3-O4 -5°; O2-C3-C5-C6 145°; C7-C10-O11-C12 92°; C10-O11-C12-F13 -176°; C10-C16-C17-C18 120°,2.30
5,C1-O2-C3-O4 0°; O2-C3-C5-C6 -25°; C7-C10-O11-C12 -87°; C10-O11-C12-F13 -64°; C10-C16-C17-C18 -97°,2.40

CC/C=C/NC(C)=O:

conformer,shape,ΔE (kcal/mol)
1,C1-C2-C3-C4 -118°; C3-C4-N5-C6 -179°; C4-N5-C6-C7 178°,0.00
2,C1-C2-C3-C4 0°; C3-C4-N5-C6 179°; C4-N5-C6-C7 -178°,0.17
3,C1-C2-C3-C4 -118°; C3-C4-N5-C6 -180°; C4-N5-C6-C7 0°,1.36
4,C1-C2-C3-C4 0°; C3-C4-N5-C6 -180°; C4-N5-C6-C7 0°,1.54
5,C1-C2-C3-C4 -119°; C3-C4-N5-C6 -2°; C4-N5-C6-C7 -177°,1.97

NNc1cc(F)ccc1[N+](=O)[O-]:

conformer,shape,ΔE (kcal/mol)
1,H13-N1-N2-C3 -127°; N1-N2-C3-C4 6°; C8-C9-N10-O11 -178°; hydrogen bond N2-H···O11 1.86 Å,0.00
2,H13-N1-N2-C3 -66°; N1-N2-C3-C4 6°; C8-C9-N10-O11 -178°; hydrogen bond N2-H···O11 1.89 Å,0.73

O=C(O)[C@H]1N[C@H]1CO:

conformer,shape,ΔE (kcal/mol)
1,O1-C2-O3-H9 -1°; O1-C2-C4-N5 -27°; N5-C6-C7-O8 6°; C6-C7-O8-H15 72°; hydrogen bond N5-H···O8 2.26 Å; hydrogen bond O8-H···O1 1.89 Å,0.00
2,O1-C2-O3-H9 -177°; O1-C2-C4-N5 -177°; N5-C6-C7-O8 -76°; C6-C7-O8-H15 64°; hydrogen bond O3-H···N5 2.01 Å,1.49
3,O1-C2-O3-H9 -1°; O1-C2-C4-N5 -14°; N5-C6-C7-O8 155°; C6-C7-O8-H15 175°,1.68
4,O1-C2-O3-H9 0°; O1-C2-C4-N5 -13°; N5-C6-C7-O8 -81°; C6-C7-O8-H15 179°,2.37
5,O1-C2-O3-H9 1°; O1-C2-C4-N5 -90°; N5-C6-C7-O8 145°; C6-C7-O8-H15 -75°; hydrogen bond O8-H···O1 2.11 Å,2.53

CN(C(=O)[C@H]1COS[C@H]1Cl)[C@](N)(NO)c1nnsn1:

conformer,shape,ΔE (kcal/mol)
1,C1-N2-C3-O4 -10°; N2-C3-C5-C6 177°; C1-N2-C11-N12 159°; N2-C11-N12-H27 -78°; N2-C11-N13-O14 74°,0.00
2,C1-N2-C3-O4 -11°; N2-C3-C5-C6 179°; C1-N2-C11-N12 -83°; N2-C11-N12-H27 -21°; N2-C11-N13-O14 -172°; hydrogen bond N12-H···N19 2.23 Å,0.29
3,C1-N2-C3-O4 174°; N2-C3-C5-C6 71°; C1-N2-C11-N12 131°; N2-C11-N12-H27 161°; N2-C11-N13-O14 76°; hydrogen bond N12-H···O4 2.05 Å; hydrogen bond O14-H···N12 1.98 Å,1.60
4,C1-N2-C3-O4 -141°; N2-C3-C5-C6 36°; C1-N2-C11-N12 69°; N2-C11-N12-H27 71°; N2-C11-N13-O14 -177°,1.84